Heats of reaction, calculated (isolated molecules, 298.15 K, ±3 kJ/mol)

| reaction | type | reaction enthalpy (kJ/mol) | Gibbs energy of reaction (kJ/mol) |
| --- | --- | --- | --- |
| COC(=O)c1cc([N+](=O)[O-])c(CO)o1 + O (water) = COC(=O)c1ccc(CO)o1 + O[N+](=O)[O-] (nitric acid) | reverse of the nitration of the aromatic ring with nitric acid | 115 | 107 |
| COC(=O)c1cc(Cl)c(CO)o1 + Cl (hydrogen chloride) = COC(=O)c1ccc(CO)o1 + ClCl (chlorine) | reverse of the chlorination of the aromatic ring | 108 | 106 |
| COC(=O)c1oc(CO)cc1[N+](=O)[O-] + O (water) = COC(=O)c1ccc(CO)o1 + O[N+](=O)[O-] (nitric acid) | reverse of the nitration of the aromatic ring with nitric acid | 85 | 80 |
| COC(=O)c1oc(CO)cc1Cl + Cl (hydrogen chloride) = COC(=O)c1ccc(CO)o1 + ClCl (chlorine) | reverse of the chlorination of the aromatic ring | 103 | 101 |